**Conformers, calculated (isolated molecules, atoms numbered as in the SMILES, hydrogens last, from a machine-learned potential, ±0.004 eV)**

C[C@H]1C[C@@H](C=O)CCCC[C@@]1(C(=O)O)[N+](=O)[O-]:

| conformer | shape | ΔE (eV) |
| --- | --- | --- |
| 1 | C3-C4-C5-O6 0°; C10-C11-C12-O13 -121°; C11-C12-O14-H34 179°; C10-C11-N15-O16 -141° | 0.000 |
| 2 | C3-C4-C5-O6 129°; C10-C11-C12-O13 -122°; C11-C12-O14-H34 179°; C10-C11-N15-O16 43° | 0.009 |
| 3 | C3-C4-C5-O6 8°; C10-C11-C12-O13 -91°; C11-C12-O14-H34 5°; C10-C11-N15-O16 -75°; hydrogen bond O14-H···O16 1.69 Å | 0.033 |
| 4 | C3-C4-C5-O6 5°; C10-C11-C12-O13 -127°; C11-C12-O14-H34 176°; C10-C11-N15-O16 -163° | 0.055 |
| 5 | C3-C4-C5-O6 135°; C10-C11-C12-O13 -51°; C11-C12-O14-H34 179°; C10-C11-N15-O16 -43° | 0.057 |

CC(C)[C@H]1CS[C@H](C=O)C[C@H](C)C1:

| conformer | shape | ΔE (eV) |
| --- | --- | --- |
| 1 | C1-C2-C4-C5 60°; S6-C7-C8-O9 -115° | 0.000 |
| 2 | C1-C2-C4-C5 49°; S6-C7-C8-O9 -106° | 0.015 |
| 3 | C1-C2-C4-C5 178°; S6-C7-C8-O9 -126° | 0.055 |
| 4 | C1-C2-C4-C5 52°; S6-C7-C8-O9 120° | 0.065 |
| 5 | C1-C2-C4-C5 55°; S6-C7-C8-O9 -125° | 0.074 |

CC(C)[C@H]1CS[C@H](C=O)C[C@@H](C)C1:

| conformer | shape | ΔE (eV) |
| --- | --- | --- |
| 1 | C1-C2-C4-C5 160°; S6-C7-C8-O9 -122° | 0.000 |
| 2 | C1-C2-C4-C5 61°; S6-C7-C8-O9 -122° | 0.003 |
| 3 | C1-C2-C4-C5 160°; S6-C7-C8-O9 -133° | 0.026 |
| 4 | C1-C2-C4-C5 -69°; S6-C7-C8-O9 -132° | 0.036 |
| 5 | C1-C2-C4-C5 -72°; S6-C7-C8-O9 -110° | 0.046 |